Calculated reaction thermochemistry (isolated molecules, 298.15 K, ±0.5 kcal/mol)

reaction	type	ΔH (kcal/mol)
O=[N+]([O-])C1=CC1 + bromine, BrBr ⇌ O=[N+]([O-])C1(Br)CC1Br	addition of bromine to the C=C bond	-49.4
O=[N+]([O-])C1=CC1 + hydrogen bromide, Br ⇌ O=[N+]([O-])C1CC1Br	addition of hydrogen bromide to the C=C bond	-47.9
O=[N+]([O-])C1=CC1 + 3 hydrogen, [H][H] ⇌ NC1=CC1 + 2 water, O	reduction of the nitro group with hydrogen	-119.5
O=[N+]([O-])C1=CC1 + hydrogen, [H][H] ⇌ nitrocyclopropane, O=[N+]([O-])C1CC1	hydrogenation of the C=C bond	-64.8